# Computed conformers (isolated molecules, atoms numbered as in the SMILES, hydrogens last, from a machine-learned potential, ±0.4 kJ/mol)

## COCc1nnoc1P(C)C

{"conformer": "1", "shape": "C1-O2-C3-C4 -69°; O2-C3-C4-N5 99°; O7-C8-P9-C10 -3°", "energy_above_the_lowest_kj_per_mol": 0.00}
{"conformer": "2", "shape": "C1-O2-C3-C4 179°; O2-C3-C4-N5 110°; O7-C8-P9-C10 -88°", "energy_above_the_lowest_kj_per_mol": 1.28}
{"conformer": "3", "shape": "C1-O2-C3-C4 178°; O2-C3-C4-N5 -90°; O7-C8-P9-C10 63°", "energy_above_the_lowest_kj_per_mol": 2.15}
{"conformer": "4", "shape": "C1-O2-C3-C4 -71°; O2-C3-C4-N5 -74°; O7-C8-P9-C10 55°", "energy_above_the_lowest_kj_per_mol": 2.18}
{"conformer": "5", "shape": "C1-O2-C3-C4 69°; O2-C3-C4-N5 -115°; O7-C8-P9-C10 -165°", "energy_above_the_lowest_kj_per_mol": 3.79}

## CSc1ncccc1N(N)CCO

{"conformer": "1", "shape": "C1-S2-C3-N4 5°; C7-C8-N9-N10 -105°; C8-N9-N10-H20 41°; C8-N9-C11-C12 167°; N9-C11-C12-O13 76°", "energy_above_the_lowest_kj_per_mol": 0.00}
{"conformer": "2", "shape": "C1-S2-C3-N4 -2°; C7-C8-N9-N10 -26°; C8-N9-N10-H20 52°; C8-N9-C11-C12 162°; N9-C11-C12-O13 73°", "energy_above_the_lowest_kj_per_mol": 5.10}
{"conformer": "3", "shape": "C1-S2-C3-N4 7°; C7-C8-N9-N10 -118°; C8-N9-N10-H20 73°; C8-N9-C11-C12 -163°; N9-C11-C12-O13 -74°", "energy_above_the_lowest_kj_per_mol": 11.10}
{"conformer": "4", "shape": "C1-S2-C3-N4 -1°; C7-C8-N9-N10 -18°; C8-N9-N10-H20 -76°; C8-N9-C11-C12 154°; N9-C11-C12-O13 68°; hydrogen bond N10-H···O13 2.06 Å", "energy_above_the_lowest_kj_per_mol": 12.30}
{"conformer": "5", "shape": "C1-S2-C3-N4 -1°; C7-C8-N9-N10 -22°; C8-N9-N10-H20 -58°; C8-N9-C11-C12 -61°; N9-C11-C12-O13 -69°", "energy_above_the_lowest_kj_per_mol": 13.97}

## CCN(C=O)C(=O)O

{"conformer": "1", "shape": "C1-C2-N3-C4 -98°; C2-N3-C4-O5 178°; C2-N3-C6-O7 2°; N3-C6-O8-H15 0°; hydrogen bond O8-H···O5 1.66 Å", "energy_above_the_lowest_kj_per_mol": 0.00}
{"conformer": "2", "shape": "C1-C2-N3-C4 -89°; C2-N3-C4-O5 -1°; C2-N3-C6-O7 1°; N3-C6-O8-H15 179°", "energy_above_the_lowest_kj_per_mol": 1.59}
{"conformer": "3", "shape": "C1-C2-N3-C4 -94°; C2-N3-C4-O5 175°; C2-N3-C6-O7 0°; N3-C6-O8-H15 -180°", "energy_above_the_lowest_kj_per_mol": 28.42}
{"conformer": "4", "shape": "C1-C2-N3-C4 -94°; C2-N3-C4-O5 0°; C2-N3-C6-O7 178°; N3-C6-O8-H15 -3°", "energy_above_the_lowest_kj_per_mol": 31.54}

## CON1CCN(C(C)C)CC1

{"conformer": "1", "shape": "C1-O2-N3-C4 -121°; C5-N6-C7-C8 72°; O2 on N3 equatorial; C7 on N6 equatorial", "energy_above_the_lowest_kj_per_mol": 0.00}
{"conformer": "2", "shape": "C1-O2-N3-C4 -121°; C5-N6-C7-C8 180°; O2 on N3 equatorial; C7 on N6 equatorial", "energy_above_the_lowest_kj_per_mol": 0.65}
{"conformer": "3", "shape": "C1-O2-N3-C4 -114°; C5-N6-C7-C8 -55°; O2 on N3 axial; C7 on N6 equatorial", "energy_above_the_lowest_kj_per_mol": 5.13}
{"conformer": "4", "shape": "C1-O2-N3-C4 -122°; C5-N6-C7-C8 59°; O2 on N3 axial; C7 on N6 equatorial", "energy_above_the_lowest_kj_per_mol": 6.05}

## C=CN[C@]1(OC(F)(F)F)CCS[C@H](NC)C[C@H]1OC

{"conformer": "1", "shape": "C1-C2-N3-C4 -146°; C2-N3-C4-O5 57°; N3-C4-O5-C6 67°; C4-O5-C6-F7 -41°; S12-C13-N14-C15 60°", "energy_above_the_lowest_kj_per_mol": 0.00}
{"conformer": "2", "shape": "C1-C2-N3-C4 -157°; C2-N3-C4-O5 51°; N3-C4-O5-C6 56°; C4-O5-C6-F7 83°; S12-C13-N14-C15 68°; hydrogen bond N3-H···O18 2.09 Å", "energy_above_the_lowest_kj_per_mol": 5.51}
{"conformer": "3", "shape": "C1-C2-N3-C4 136°; C2-N3-C4-O5 171°; N3-C4-O5-C6 -44°; C4-O5-C6-F7 -43°; S12-C13-N14-C15 69°", "energy_above_the_lowest_kj_per_mol": 6.54}
{"conformer": "4", "shape": "C1-C2-N3-C4 0°; C2-N3-C4-O5 48°; N3-C4-O5-C6 56°; C4-O5-C6-F7 90°; S12-C13-N14-C15 171°; hydrogen bond N3-H···O18 1.97 Å", "energy_above_the_lowest_kj_per_mol": 10.50}
{"conformer": "5", "shape": "C1-C2-N3-C4 159°; C2-N3-C4-O5 -37°; N3-C4-O5-C6 -70°; C4-O5-C6-F7 39°; S12-C13-N14-C15 69°", "energy_above_the_lowest_kj_per_mol": 15.92}

## C=CN[C@]1(OC(F)(F)F)CCS[C@H](NC)C[C@@H]1OC

{"conformer": "1", "shape": "C1-C2-N3-C4 154°; C2-N3-C4-O5 -57°; N3-C4-O5-C6 -70°; C4-O5-C6-F7 162°; S12-C13-N14-C15 72°", "energy_above_the_lowest_kj_per_mol": 0.00}
{"conformer": "2", "shape": "C1-C2-N3-C4 -149°; C2-N3-C4-O5 60°; N3-C4-O5-C6 -161°; C4-O5-C6-F7 77°; S12-C13-N14-C15 71°; hydrogen bond N3-H···O18 2.23 Å", "energy_above_the_lowest_kj_per_mol": 2.02}
{"conformer": "3", "shape": "C1-C2-N3-C4 -2°; C2-N3-C4-O5 50°; N3-C4-O5-C6 63°; C4-O5-C6-F7 -48°; S12-C13-N14-C15 56°; hydrogen bond N3-H···O18 1.98 Å", "energy_above_the_lowest_kj_per_mol": 2.83}
{"conformer": "4", "shape": "C1-C2-N3-C4 -167°; C2-N3-C4-O5 89°; N3-C4-O5-C6 -78°; C4-O5-C6-F7 162°; S12-C13-N14-C15 -81°", "energy_above_the_lowest_kj_per_mol": 8.15}
{"conformer": "5", "shape": "C1-C2-N3-C4 -153°; C2-N3-C4-O5 65°; N3-C4-O5-C6 -168°; C4-O5-C6-F7 65°; S12-C13-N14-C15 157°; hydrogen bond N3-H···O18 2.13 Å", "energy_above_the_lowest_kj_per_mol": 11.44}